Conformers, calculated (isolated molecules, atoms numbered as in the SMILES, hydrogens last, from a machine-learned potential, ±0.004 eV):

CS(=O)(=O)C[C@H](N=O)c1ccc(C#N)cc1:

conformer,shape,energy above the lowest (eV)
1,C1-S2-C5-C6 -86°; S2-C5-C6-N7 -169°; C5-C6-N7-O8 -8°; C5-C6-C9-C10 -112°,0.000
2,C1-S2-C5-C6 167°; S2-C5-C6-N7 -168°; C5-C6-N7-O8 -7°; C5-C6-C9-C10 -113°,0.030
3,C1-S2-C5-C6 73°; S2-C5-C6-N7 -86°; C5-C6-N7-O8 -13°; C5-C6-C9-C10 -116°,0.051
4,C1-S2-C5-C6 176°; S2-C5-C6-N7 -82°; C5-C6-N7-O8 135°; C5-C6-C9-C10 -119°,0.089

CC(=O)CC[C@H](C#N)NC(C)=O:

conformer,shape,energy above the lowest (eV)
1,C1-C2-C4-C5 177°; C2-C4-C5-C6 72°; C4-C5-C6-C7 42°; C5-C6-N9-C10 -152°; C6-N9-C10-C11 -178°; hydrogen bond N9-H···O3 1.93 Å,0.000
2,C1-C2-C4-C5 -178°; C2-C4-C5-C6 71°; C4-C5-C6-C7 41°; C5-C6-N9-C10 -151°; C6-N9-C10-C11 179°; hydrogen bond N9-H···O3 1.95 Å,0.000
3,C1-C2-C4-C5 175°; C2-C4-C5-C6 180°; C4-C5-C6-C7 -62°; C5-C6-N9-C10 -86°; C6-N9-C10-C11 175°,0.086
4,C1-C2-C4-C5 -176°; C2-C4-C5-C6 -180°; C4-C5-C6-C7 -175°; C5-C6-N9-C10 -102°; C6-N9-C10-C11 -178°,0.092
5,C1-C2-C4-C5 170°; C2-C4-C5-C6 -67°; C4-C5-C6-C7 -54°; C5-C6-N9-C10 -151°; C6-N9-C10-C11 -173°,0.095